## Heats of reaction (calculated, isolated molecules, 298.15 K, ±3 kJ/mol)

| reaction | heat of reaction (kJ/mol) | ΔG (kJ/mol) | log10 K |
| --- | --- | --- | --- |
| CC(=O)NCC(CC=O)C(C)C + ClCl (chlorine) ⇌ CC(=O)NCC(Cl)(CC=O)C(C)C + Cl (hydrogen chloride) | -135.3 | -129.6 | 22.7 |
| CC(=O)NCCCC=O + NO (hydroxylamine) ⇌ CC(=O)NCCCC=NO + O (water) | -51.5 | -47.5 | 8.3 |
| CC(=O)OC(C)CC=O + O (water) ⇌ CC(=O)O (acetic acid) + CC(O)CC=O | 6.6 | 2.4 | -0.4 |